Calculated isomers (gas phase, 298.15 K)

C8H15N (±0.008 eV):

| isomer | relative enthalpy (eV) |
| --- | --- |
| C=C(C)C/C=C/N(C)C | 0.000 |
| C=C(C)C/C=C\N(C)C | 0.163 |

C10H18FN3O3 (±0.012 eV):

| isomer | relative enthalpy (eV) |
| --- | --- |
| C[C@@H]1CC[C@@H]([C@H](N)/C=N\OC(=O)O)[C@@H](F)NC1 | 0.000 |
| C[C@@H]1CC[C@@H]([C@H](N)/C=N\OC(=O)O)[C@H](F)NC1 | 0.003 |
| C[C@@H]1CC[C@@H]([C@H](N)/C=N/OC(=O)O)[C@@H](F)NC1 | 0.051 |
| C[C@@H]1CC[C@H]([C@@H](N)/C=N\OC(=O)O)[C@@H](F)NC1 | 0.108 |

C13H21NO3S (±0.012 eV):

| isomer | relative enthalpy (eV) |
| --- | --- |
| COC(=O)[C@@H]1CC[C@@]23CCC[C@H]2O[C@H](N)[C@H]3SC1 | 0.000 |
| COC(=O)[C@@H]1CC[C@]23CCC[C@@H]2O[C@@H](N)[C@@H]3SC1 | 0.056 |
| COC(=O)[C@@H]1CC[C@]23CCC[C@@H]2O[C@H](N)[C@H]3SC1 | 0.369 |
| COC(=O)[C@@H]1CC[C@@]23CCC[C@H]2O[C@@H](N)[C@@H]3SC1 | 0.394 |

C8H8ClNO3S (±0.03 eV):

| isomer | relative enthalpy (eV) |
| --- | --- |
| O=Cc1cccc(S(=O)(=O)NCCl)c1 | 0.000 |
| O=CCNS(=O)(=O)c1cccc(Cl)c1 | 0.198 |